## Conformers, calculated (isolated molecules, atoms numbered as in the SMILES, hydrogens last, ±0.4 kJ/mol)

### CCO[C@@H]1CCCCN(CNc2ncco2)[C@@](Cl)(OC)C1

conformer  shape                                                                                                                                 energy above the lowest (kJ/mol)
1          C1-C2-O3-C4 -171°; C2-O3-C4-C5 -73°; C8-N9-C10-N11 130°; N9-C10-N11-C12 -71°; C10-N11-C12-N13 -23°; hydrogen bond N11-H···O19 2.26 Å  0.00
2          C1-C2-O3-C4 179°; C2-O3-C4-C5 -80°; C8-N9-C10-N11 55°; N9-C10-N11-C12 81°; C10-N11-C12-N13 -12°                                       14.89
3          C1-C2-O3-C4 -121°; C2-O3-C4-C5 -161°; C8-N9-C10-N11 56°; N9-C10-N11-C12 78°; C10-N11-C12-N13 -11°                                     42.94
4          C1-C2-O3-C4 -177°; C2-O3-C4-C5 -148°; C8-N9-C10-N11 66°; N9-C10-N11-C12 -162°; C10-N11-C12-N13 18°; hydrogen bond N11-H···O19 2.21 Å  43.33

### CCO[C@@H]1CCCCN(CNc2ncco2)[C@](Cl)(OC)C1

conformer  shape                                                                                                                                energy above the lowest (kJ/mol)
1          C1-C2-O3-C4 83°; C2-O3-C4-C5 -147°; C8-N9-C10-N11 -112°; N9-C10-N11-C12 67°; C10-N11-C12-N13 18°                                     0.00
2          C1-C2-O3-C4 82°; C2-O3-C4-C5 -150°; C8-N9-C10-N11 -64°; N9-C10-N11-C12 161°; C10-N11-C12-N13 -17°; hydrogen bond N11-H···O19 2.21 Å  0.90
3          C1-C2-O3-C4 82°; C2-O3-C4-C5 -140°; C8-N9-C10-N11 -58°; N9-C10-N11-C12 95°; C10-N11-C12-N13 16°; hydrogen bond N11-H···O19 2.21 Å    9.48
4          C1-C2-O3-C4 180°; C2-O3-C4-C5 -151°; C8-N9-C10-N11 68°; N9-C10-N11-C12 68°; C10-N11-C12-N13 30°                                      9.77
5          C1-C2-O3-C4 -178°; C2-O3-C4-C5 -148°; C8-N9-C10-N11 -69°; N9-C10-N11-C12 121°; C10-N11-C12-N13 158°                                  16.52